Calculated geometry and vibrations of C#Cc1coc(C(C)C)n1, C8H9NO (isolated molecules, Å, at the energy minimum):

Harmonic vibrations (cm^-1): 31, 108, 122, 176, 212, 227, 266, 307, 380, 448, 460, 538, 594, 618, 668, 676, 682, 768, 782, 901, 940, 955, 980, 1000, 1071, 1140, 1149, 1197, 1233, 1277, 1347, 1349, 1352, 1405, 1425, 1497, 1499, 1511, 1519, 1603, 1631, 2184, 3042, 3043, 3084, 3121, 3125, 3126, 3128, 3304, 3465
Zero-point energy: 95.3 kcal/mol
Entropy at 298.15 K (vibrations below 60 cm^-1 counted as 60): 405.2 J/(mol K)
Rotational constants (GHz): 3.874, 0.707, 0.686

19
C#Cc1coc(C(C)C)n1
H 0.5778 1.8767 2.8094
H 1.7353 -1.0233 -2.3257
C 0.8981 -0.6644 -1.7590
O 1.0952 -0.4006 -0.4378
H -0.0395 -0.5151 3.3916
C -0.2209 0.4049 1.4482
C 0.7003 1.5811 1.7684
C -1.0558 -0.5157 -3.3037
H -0.5833 -1.6270 2.1309
C -0.3947 -0.3909 -2.0540
H 1.7420 1.3017 1.6141
H -1.2580 0.7085 1.5870
H 1.1098 -1.1274 2.2007
C -0.1155 0.0291 0.0118
H -2.1053 -0.7175 -5.3032
C 0.0831 -0.7933 2.3460
H 0.4775 2.4403 1.1379
C -1.6115 -0.6239 -4.3684
N -1.0345 0.0566 -0.8943